## Electron affinities of radicals (computed, gas phase, 298.15 K, ±3 kJ/mol)

radical: anion; electron affinity (kJ/mol)
[NH]CCNC(=O)OCCc1ccccc1: [NH-]CCNC(=O)OCCc1ccccc1; 137.2
COC(=O)[CH]OC(=O)c1cccc(C(C)(C)C)c1: COC(=O)[CH-]OC(=O)c1cccc(C(C)(C)C)c1; 181.1
CC(C)c1cccc2c1[N]C(F)=C2: CC(C)c1cccc2cc(F)[n-]c12; 258.0
NCC[N]C(=O)OCCc1ccccc1: NCC[N-]C(=O)OCCc1ccccc1; 277.0
[O]C(=O)c1cnco1: O=C([O-])c1cnco1; 383.7